## Conformers (calculated, gas phase, atoms numbered as in the SMILES, hydrogens last, ±0.4 kJ/mol)

### C=C(C)CSSCNC(C)=O

conformer	shape	relative energy (kJ/mol)
1	C1-C2-C4-S5 110°; C2-C4-S5-S6 -68°; C4-S5-S6-C7 92°; S5-S6-C7-N8 63°; S6-C7-N8-C9 84°	0.00
2	C1-C2-C4-S5 110°; C2-C4-S5-S6 -66°; C4-S5-S6-C7 92°; S5-S6-C7-N8 62°; S6-C7-N8-C9 87°	0.20
3	C1-C2-C4-S5 122°; C2-C4-S5-S6 -52°; C4-S5-S6-C7 -91°; S5-S6-C7-N8 54°; S6-C7-N8-C9 69°	2.58
4	C1-C2-C4-S5 104°; C2-C4-S5-S6 -63°; C4-S5-S6-C7 -94°; S5-S6-C7-N8 55°; S6-C7-N8-C9 78°	2.63
5	C1-C2-C4-S5 112°; C2-C4-S5-S6 -66°; C4-S5-S6-C7 91°; S5-S6-C7-N8 170°; S6-C7-N8-C9 84°	9.28

### CCS(=O)(=O)NCN

conformer	shape	relative energy (kJ/mol)
1	C1-C2-S3-O4 180°; C2-S3-N6-C7 99°; S3-N6-C7-N8 72°; N6-C7-N8-H17 62°	0.00
2	C1-C2-S3-O4 -68°; C2-S3-N6-C7 -101°; S3-N6-C7-N8 -71°; N6-C7-N8-H17 -62°	0.96
3	C1-C2-S3-O4 -174°; C2-S3-N6-C7 109°; S3-N6-C7-N8 -167°; N6-C7-N8-H17 53°	11.42
4	C1-C2-S3-O4 -46°; C2-S3-N6-C7 96°; S3-N6-C7-N8 -179°; N6-C7-N8-H17 -166°	11.92
5	C1-C2-S3-O4 70°; C2-S3-N6-C7 97°; S3-N6-C7-N8 -167°; N6-C7-N8-H17 -68°	11.97

### CC(C)(C)COC(=N)Cc1ccco1

conformer	shape	relative energy (kJ/mol)
1	C1-C2-C5-O6 180°; C2-C5-O6-C7 179°; C5-O6-C7-N8 0°; O6-C7-C9-C10 171°; C7-C9-C10-C11 102°	0.00
2	C1-C2-C5-O6 -61°; C2-C5-O6-C7 -106°; C5-O6-C7-N8 1°; O6-C7-C9-C10 -169°; C7-C9-C10-C11 -97°	4.03
3	C1-C2-C5-O6 -180°; C2-C5-O6-C7 179°; C5-O6-C7-N8 4°; O6-C7-C9-C10 79°; C7-C9-C10-C11 -96°	5.15
4	C1-C2-C5-O6 -179°; C2-C5-O6-C7 173°; C5-O6-C7-N8 3°; O6-C7-C9-C10 73°; C7-C9-C10-C11 5°	5.63

### C[S@@](=O)C[C@@H](CN)C(N)=O

conformer	shape	relative energy (kJ/mol)
1	C1-S2-C4-C5 172°; S2-C4-C5-C6 54°; C4-C5-C6-N7 52°; C5-C6-N7-H19 -80°; C4-C5-C8-N9 -89°; hydrogen bond N7-H···O3 2.15 Å; hydrogen bond N9-H···N7 2.04 Å	0.00
2	C1-S2-C4-C5 -68°; S2-C4-C5-C6 135°; C4-C5-C6-N7 -175°; C5-C6-N7-H19 -73°; C4-C5-C8-N9 69°; hydrogen bond N9-H···O3 1.94 Å	2.43
3	C1-S2-C4-C5 -156°; S2-C4-C5-C6 178°; C4-C5-C6-N7 53°; C5-C6-N7-H19 -176°; C4-C5-C8-N9 88°; hydrogen bond N7-H···O10 2.21 Å; hydrogen bond N9-H···O3 2.15 Å	3.81
4	C1-S2-C4-C5 -174°; S2-C4-C5-C6 86°; C4-C5-C6-N7 -163°; C5-C6-N7-H19 -173°; C4-C5-C8-N9 -167°; hydrogen bond N9-H···N7 2.02 Å	5.22
5	C1-S2-C4-C5 -72°; S2-C4-C5-C6 136°; C4-C5-C6-N7 -62°; C5-C6-N7-H19 100°; C4-C5-C8-N9 68°; hydrogen bond N9-H···O3 1.91 Å	9.41

### C[S@@](=O)C[C@H](CN)C(N)=O

conformer	shape	relative energy (kJ/mol)
1	C1-S2-C4-C5 -173°; S2-C4-C5-C6 -132°; C4-C5-C6-N7 174°; C5-C6-N7-H19 -170°; C4-C5-C8-N9 -65°; hydrogen bond N7-H···O10 2.27 Å; hydrogen bond N9-H···O3 1.91 Å	0.00
2	C1-S2-C4-C5 -77°; S2-C4-C5-C6 -97°; C4-C5-C6-N7 166°; C5-C6-N7-H19 -68°; C4-C5-C8-N9 157°; hydrogen bond N9-H···N7 2.01 Å	0.09
3	C1-S2-C4-C5 -173°; S2-C4-C5-C6 -134°; C4-C5-C6-N7 59°; C5-C6-N7-H19 72°; C4-C5-C8-N9 -64°; hydrogen bond N9-H···O3 1.90 Å	0.24
4	C1-S2-C4-C5 -95°; S2-C4-C5-C6 -167°; C4-C5-C6-N7 62°; C5-C6-N7-H19 -168°; C4-C5-C8-N9 -102°; hydrogen bond N9-H···O3 2.09 Å	4.07
5	C1-S2-C4-C5 167°; S2-C4-C5-C6 56°; C4-C5-C6-N7 165°; C5-C6-N7-H19 175°; C4-C5-C8-N9 164°; hydrogen bond N9-H···N7 2.01 Å	4.28

### CO[C@@H]1O[C@@H](Cl)[C@@H]([Si](C)(C)C)[C@@H]1OCC(N)=O

conformer	shape	relative energy (kJ/mol)
1	C1-O2-C3-O4 -67°; C5-C7-Si8-C9 -155°; C7-C12-O13-C14 148°; C12-O13-C14-C15 95°; O13-C14-C15-N16 5°; hydrogen bond N16-H···O2 2.06 Å	0.00
2	C1-O2-C3-O4 -67°; C5-C7-Si8-C9 -40°; C7-C12-O13-C14 178°; C12-O13-C14-C15 -180°; O13-C14-C15-N16 -6°	1.32
3	C1-O2-C3-O4 -67°; C5-C7-Si8-C9 -36°; C7-C12-O13-C14 175°; C12-O13-C14-C15 160°; O13-C14-C15-N16 -16°	2.03
4	C1-O2-C3-O4 56°; C5-C7-Si8-C9 -39°; C7-C12-O13-C14 130°; C12-O13-C14-C15 83°; O13-C14-C15-N16 9°; hydrogen bond N16-H···O2 2.01 Å	6.35
5	C1-O2-C3-O4 -67°; C5-C7-Si8-C9 80°; C7-C12-O13-C14 -178°; C12-O13-C14-C15 -81°; O13-C14-C15-N16 -20°	7.10